# Computed bond strengths (isolated molecules, 298.15 K, some bonds left out, ±0.02 eV)

## ON=Cc1nnsn1

bond: radicals formed; bond dissociation enthalpy (eV)
N-O: [OH] + [N]=Cc1nnsn1; 2.777
C-C: [CH]=NO + [c]1nnsn1; 4.934
O-H: [O]N=Cc1nnsn1 + [H]; 3.591

## ON=Cc1nsnc1O

N-O: [OH] + [N]=Cc1nsnc1O; 2.836
C-C: [CH]=NO + Oc1[c]nsn1; 5.033
C-O: ON=Cc1[c]nsn1 + [OH]; 5.127
O-H: [O]N=Cc1nsnc1O + [H]; 3.778
C-H: ON=[C]c1nsnc1O + [H]; 4.709
O-H: [O]c1nsnc1C=NO + [H]; 4.089

## ON=Cn1cc(S)nn1

N-O: [OH] + [N]=Cn1cc(S)nn1; 2.791
C-N: [CH]=NO + SC1=C[N]N=N1; 3.940
C-S: ON=Cn1c[c]nn1 + [SH]; 4.071
O-H: [O]N=Cn1cc(S)nn1 + [H]; 3.762
C-H: ON=Cn1[c]c(S)nn1 + [H]; 5.303
S-H: ON=Cn1cc([S])nn1 + [H]; 3.471

## ON=Cn1cccc1

N-O: [OH] + [N]=Cn1cccc1; 2.748
C-N: [CH]=NO + C1=C[N]C=C1; 3.851
O-H: [O]N=Cn1cccc1 + [H]; 3.743
C-H: ON=Cn1[c]ccc1 + [H]; 5.218
C-H: ON=Cn1c[c]cc1 + [H]; 5.180

## ON=Cn1ccnn1

N-O: [OH] + [N]=Cn1ccnn1; 2.788
C-N: [CH]=NO + C1=CN=N[N]1; 4.421
O-H: [O]N=Cn1ccnn1 + [H]; 3.757
C-H: ON=Cn1[c]cnn1 + [H]; 5.274
C-H: ON=Cn1c[c]nn1 + [H]; 5.210

## ON=Cn1cncn1

N-O: [OH] + [N]=Cn1cncn1; 2.821
C-N: [CH]=NO + C1=NC=N[N]1; 4.465
O-H: [O]N=Cn1cncn1 + [H]; 3.776
C-H: ON=[C]n1cncn1 + [H]; 4.816
C-H: ON=Cn1[c]ncn1 + [H]; 5.163
C-H: ON=Cn1cn[c]n1 + [H]; 5.160